**Bond dissociation enthalpy by substituent, calculated (isolated molecules, 298.15 K, from a machine-learned potential, ±0.5 kcal/mol)**

substituent: molecule, product, bond dissociation enthalpy (kcal/mol)
- acetyl: C#Cc1nccc(C(C)=O)n1, C#Cc1n[c]cc(C(C)=O)n1 + [H], 107.3
- mercapto: C#Cc1nccc(S)n1, C#Cc1n[c]cc(S)n1 + [H], 107.4
- trifluoromethyl: C#Cc1nccc(C(F)(F)F)n1, C#Cc1n[c]cc(C(F)(F)F)n1 + [H], 107.5
- carbamoyl: C#Cc1nccc(C(N)=O)n1, C#Cc1n[c]cc(C(N)=O)n1 + [H], 107.6
- acetamido: C#Cc1nccc(NC(C)=O)n1, C#Cc1n[c]cc(NC(C)=O)n1 + [H], 107.9

- isopropyl: CC(C)CN(C)C(=O)CC1CO1, [CH2]N(CC(C)C)C(=O)CC1CO1 + [H], 92.0
- H: CN(C)C(=O)CC1CO1, [CH2]N(C)C(=O)CC1CO1 + [H], 92.4
- chloromethyl: CN(CCCl)C(=O)CC1CO1, [CH2]N(CCCl)C(=O)CC1CO1 + [H], 92.8
- 2-thienyl: CN(Cc1cccs1)C(=O)CC1CO1, [CH2]N(Cc1cccs1)C(=O)CC1CO1 + [H], 92.8
- cyano: CN(CC#N)C(=O)CC1CO1, [CH2]N(CC#N)C(=O)CC1CO1 + [H], 94.3

- isopropenyl: C=C(C)C(CO)CO, C=C(C)C([CH]O)CO + [H], 94.0
- methylsulfonyl: CS(=O)(=O)C(CO)CO, CS(=O)(=O)C([CH]O)CO + [H], 94.0
- ethynyl: C#CC(CO)CO, C#CC([CH]O)CO + [H], 94.8
- cyano: N#CC(CO)CO, N#CC([CH]O)CO + [H], 95.5
- 4-(trifluoromethyl)phenyl: OCC(CO)c1ccc(C(F)(F)F)cc1, O[CH]C(CO)c1ccc(C(F)(F)F)cc1 + [H], 95.9